Relaxed molecules, calculated positions (Å). Atoms in the order of the SMILES, hydrogens last

**CC(=O)[C@H]1C[C@H]1/C=C/C(F)(F)F**

atom	x (Å)	y (Å)	z (Å)
C1	-2.850	0.765	0.981
C2	-1.950	-0.003	0.053
O3	-1.904	0.227	-1.138
C4	-1.102	-1.053	0.683
C5	-0.480	-2.097	-0.194
C6	0.409	-1.052	0.405
C7	1.016	-0.022	-0.447
C8	2.213	0.504	-0.188
C9	2.846	1.534	-1.056
F10	4.028	1.109	-1.530
F11	3.097	2.659	-0.368
F12	2.095	1.869	-2.105
H13	-3.561	0.084	1.452
H14	-2.260	1.217	1.779
H15	-3.384	1.532	0.429
H16	-1.370	-1.332	1.693
H17	-0.412	-3.103	0.191
H18	-0.699	-1.996	-1.247
H19	1.006	-1.356	1.254
H20	0.458	0.302	-1.316
H21	2.805	0.212	0.668

C7=C8 E: C6 and C9 on opposite sides

**C=CC[C@H]1O[C@H]1N**

atom	x (Å)	y (Å)	z (Å)
C1	-2.184	-1.680	-0.228
C2	-0.950	-1.180	-0.243
C3	-0.399	-0.265	0.807
C4	-0.080	1.085	0.218
O5	0.902	1.894	0.894
C6	1.195	1.380	-0.422
N7	2.205	0.407	-0.595
H8	-2.540	-2.328	-1.015
H9	-2.869	-1.453	0.579
H10	-0.284	-1.417	-1.067
H11	0.504	-0.688	1.250
H12	-1.122	-0.142	1.615
H13	-0.952	1.641	-0.115
H14	1.226	2.148	-1.184
H15	2.233	-0.245	0.174
H16	3.114	0.844	-0.668